**Proton affinities, calculated (gas phase, 298.15 K, ±0.02 eV)**

CCOC(=O)c1cccc(C#N)c1:

ion formed	atom	proton affinity (eV)
CCOC(=[OH+])c1cccc(C#N)c1	O	8.491
CCOC(=O)c1cccc(C#[NH+])c1	N	8.408
CC[OH+]C(=O)c1cccc(C#N)c1	O	7.640

CC(=O)NC1CCCC(C(C)C)O1:

ion formed	atom	proton affinity (eV)
CC(=[OH+])NC1CCCC(C(C)C)O1	O	9.651

CN=C(CC=O)c1ccc(C)cc1:

ion formed	atom	proton affinity (eV)
C[NH+]=C(CC=O)c1ccc(C)cc1	N	10.242